Calculated bond lengths and angles of NCNC(=O)CC(N)=O (gas phase, atoms numbered as in the SMILES, hydrogens last)

{"bond": "N1-C2", "length_angstrom": 1.438}
{"bond": "C2-N3", "length_angstrom": 1.462}
{"bond": "N3-C4", "length_angstrom": 1.349}
{"bond": "C4=O5", "length_angstrom": 1.227}
{"bond": "C4-C6", "length_angstrom": 1.513}
{"bond": "C6-C7", "length_angstrom": 1.525}
{"bond": "C7-N8", "length_angstrom": 1.351}
{"bond": "C7=O9", "length_angstrom": 1.216}

{"angle": "N1-C2-N3", "value_degrees": 116.0}
{"angle": "C2-N3-C4", "value_degrees": 120.6}
{"angle": "N3-C4-O5", "value_degrees": 121.7}
{"angle": "N3-C4-C6", "value_degrees": 116.0}
{"angle": "O5-C4-C6", "value_degrees": 122.3}
{"angle": "C4-C6-C7", "value_degrees": 114.6}
{"angle": "C6-C7-N8", "value_degrees": 115.0}
{"angle": "C6-C7-O9", "value_degrees": 120.7}
{"angle": "N8-C7-O9", "value_degrees": 124.2}